Computed reaction enthalpies from bond strengths (gas phase, 298.15 K, bond dissociation enthalpies in kJ/mol, ±2 kJ/mol)

CC(C)(C)C(=O)C1CO1 + chloromethane (CCl) → acetyloxirane (CC(=O)C1CO1) + CC(C)(C)Cl
Broken: C-C in CC(C)(C)C(=O)C1CO1 337.4, C-Cl in chloromethane (CCl) 349.7
Formed: C-C in acetyloxirane (CC(=O)C1CO1) 362.8, C-Cl in CC(C)(C)Cl 357.3
ΔH = 687.1 - 720.1 = -33.0 kJ/mol

CSC(O)S + ammonia (N) → NC(O)S + methanethiol (CS)
Broken: C-S in CSC(O)S 278.7, N-H in ammonia (N) 448.6
Formed: C-N in NC(O)S 355.4, S-H in methanethiol (CS) 360.3
ΔH = 727.3 - 715.7 = 11.6 kJ/mol

FC(F)C#CCC1CO1 + chlorine (ClCl) → chlorooxirane (ClC1CO1) + FC(F)C#CCCl
Broken: C-C in FC(F)C#CCC1CO1 355.7, Cl-Cl in chlorine (ClCl) 242.0
Formed: C-Cl in chlorooxirane (ClC1CO1) 373.3, C-Cl in FC(F)C#CCCl 290.9
ΔH = 597.7 - 664.2 = -66.5 kJ/mol

C=CC(C)Cl + hydrogen ([H][H]) → C=CCCl + methane (C)
Broken: C-C in C=CC(C)Cl 314.1, H-H in hydrogen ([H][H]) 435.4
Formed: C-H in C=CCCl 350.8, C-H in methane (C) 438.0
ΔH = 749.5 - 788.8 = -39.3 kJ/mol